# Calculated isomers (isolated molecules, 298.15 K)

## C4H6BN3O2 (±0.5 kcal/mol)

| isomer | relative enthalpy (kcal/mol) |
| --- | --- |
| Cc1cc(B(O)O)nnn1 | 31.8 |
| Cc1ncnc(B(O)O)n1 | 0.0 |

## C4H6N2O2S (±0.19 kcal/mol)

| isomer | relative enthalpy (kcal/mol) |
| --- | --- |
| CS/N=C\C=C/[N+](=O)[O-] | 4.5 |
| CS/N=C\C=C\[N+](=O)[O-] | 1.8 |
| CS/N=C/C=C\[N+](=O)[O-] | 1.8 |
| CS/N=C/C=C/[N+](=O)[O-] | 0.0 |

## C15H21N3O4S (±0.3 kcal/mol)

| isomer | relative enthalpy (kcal/mol) |
| --- | --- |
| CC(=O)Nc1cccc(NS(=O)(=O)[C@@H]2C[C@H]3OCC[C@@H]3CN2)c1 | 1.3 |
| CC(=O)Nc1cccc(NS(=O)(=O)[C@@H]2C[C@H]3OCC[C@H]3CN2)c1 | 1.2 |
| CC(=O)Nc1cccc(NS(=O)(=O)[C@@H]2C[C@@H]3OCC[C@H]3CN2)c1 | 1.1 |
| CC(=O)Nc1cccc(NS(=O)(=O)[C@@H]2C[C@@H]3OCC[C@@H]3CN2)c1 | 0.0 |

## C4H7N3O (±0.4 kcal/mol)

| isomer | relative enthalpy (kcal/mol) |
| --- | --- |
| C[C@@H](N=[N+]=[N-])[C@@H]1CO1 | 56.8 |
| [N-]=[N+]=N[C@@H]1CCCO1 | 34.5 |
| CC(C)c1nnno1 | 30.6 |
| CCOc1c[nH]nn1 | 21.8 |
| CC(C)C(=O)N=[N+]=[N-] | 17.5 |
| NC(=O)[C@@H]1CCN=N1 | 1.6 |
| CCOc1nc[nH]n1 | 1.4 |
| CCOc1ncn[nH]1 | 0.0 |

## C5H4F3NO (±0.5 kcal/mol)

| isomer | relative enthalpy (kcal/mol) |
| --- | --- |
| N#C[C@@H]1C[C@H]1OC(F)(F)F | 20.5 |
| FC(F)(F)Oc1cc[nH]c1 | 2.6 |
| N#CCC(=O)CC(F)(F)F | 0.0 |

## C6H10O4 (±0.5 kcal/mol)

| isomer | relative enthalpy (kcal/mol) |
| --- | --- |
| COC(=O)C/C(O)=C/CO | 12.9 |
| O=C1OC[C@@H](O)[C@@H]1CCO | 0.0 |